Reaction enthalpies from bond strengths, computed (isolated molecules, 298.15 K, bond dissociation enthalpies in kcal/mol, from a machine-learned potential, ±0.5 kcal/mol):

O=C1CC(S)CN1Br + hydrogen ([H][H]) → hydrogen bromide (Br) + O=C1CC(S)CN1
Broken: Br-N in O=C1CC(S)CN1Br 54.7, H-H in hydrogen ([H][H]) 104.1
Formed: Br-H in hydrogen bromide (Br) 87.2, N-H in O=C1CC(S)CN1 108.4
ΔH = 158.8 - 195.6 = -36.8 kcal/mol

C#CCc1ccc(-c2ccc(N)cc2)s1 + hydrogen ([H][H]) → acetylene (C#C) + Cc1ccc(-c2ccc(N)cc2)s1
Broken: C-C in C#CCc1ccc(-c2ccc(N)cc2)s1 106.9, H-H in hydrogen ([H][H]) 104.1
Formed: C-H in acetylene (C#C) 133.2, C-H in Cc1ccc(-c2ccc(N)cc2)s1 84.9
ΔH = 211.0 - 218.1 = -7.1 kcal/mol